Conformers (computed, gas phase, atoms numbered as in the SMILES, hydrogens last, ±0.4 kJ/mol)

CCO[C@]1([N+](=O)[O-])C[C@H]2CCC[C@@H]2C[C@H]1F:

conformer: shape | ΔE (kJ/mol)
1: C1-C2-O3-C4 -169°; C2-O3-C4-N5 67°; O3-C4-N5-O6 51°; O3 on C4 axial; N5 on C4 equatorial; C10 on C9 equatorial; C12 on C13 equatorial; F16 on C15 axial | 0.0
2: C1-C2-O3-C4 -67°; C2-O3-C4-N5 80°; O3-C4-N5-O6 -132°; O3 on C4 axial; N5 on C4 equatorial; C10 on C9 equatorial; C12 on C13 equatorial; F16 on C15 axial | 6.5
3: C1-C2-O3-C4 174°; C2-O3-C4-N5 -73°; O3-C4-N5-O6 -100°; O3 on C4 axial; N5 on C4 equatorial; C10 on C9 equatorial; C12 on C13 equatorial; F16 on C15 axial | 8.0

CN(C)[C@H]1C[C@@H](C2CC2)CO1:

1: C1-N2-C4-C5 168°; C5-C6-C7-C8 -159° | 0.0
2: C1-N2-C4-C5 -63°; C5-C6-C7-C8 -83° | 1.5
3: C1-N2-C4-C5 -170°; C5-C6-C7-C8 -87° | 3.3
4: C1-N2-C4-C5 169°; C5-C6-C7-C8 43° | 3.8
5: C1-N2-C4-C5 -64°; C5-C6-C7-C8 163° | 4.5

FC(F)c1ccc(/C=N/c2nccnn2)cc1:

1: F1-C2-C4-C5 -38°; C6-C7-C8-N9 -2°; C8-N9-C10-N11 -145° | 0.0
2: F1-C2-C4-C5 -36°; C6-C7-C8-N9 0°; C8-N9-C10-N11 -33° | 2.9